**Reaction enthalpies from bond strengths, computed (isolated molecules, 298.15 K, bond dissociation enthalpies in kJ/mol, ±2 kJ/mol)**

CC(=O)NCC(C)(C)C#N + Cl -> CCl + CC(=O)NCC(C)C#N
Broken: C-C in CC(=O)NCC(C)(C)C#N 344.1, Cl-H in Cl 431.1
Formed: C-Cl in CCl 349.7, C-H in CC(=O)NCC(C)C#N 384.6
ΔH = 775.2 - 734.3 = 40.9 kJ/mol

CC(=O)NCC(C)(C)C(C)(C)C + Br -> CBr + CC(=O)NCC(C)C(C)(C)C
Broken: C-C in CC(=O)NCC(C)(C)C(C)(C)C 355.1, Br-H in Br 364.7
Formed: C-Br in CBr 293.5, C-H in CC(=O)NCC(C)C(C)(C)C 407.1
ΔH = 719.8 - 700.6 = 19.2 kJ/mol